**Electron affinities of radicals, calculated (isolated molecules, 298.15 K, machine-learned potential, ±0.5 kcal/mol)**

radical            anion               electron affinity (kcal/mol)
C#CCC(=O)O[CH]C=O  C#CCC(=O)O[CH-]C=O  49.0
C#C[CH]C(=O)OCC=O  C#C[CH-]C(=O)OCC=O  56.2
[C]#CCC(=O)OCC=O   [C-]#CCC(=O)OCC=O   78.2